Computed tautomeric equilibria (isolated molecules, 298.15 K, ±2 kJ/mol)

tautomer A,tautomer B,ΔH (A to B) (kJ/mol),ΔG (A to B) (kJ/mol)
C=C(O)OCNC(=O)C(N)Cl,CC(=O)OCNC(=O)C(N)Cl,-125.8,-130.8
CC(=O)OCNC(O)=C(N)Cl,CC(=O)OCNC(=O)C(N)Cl,-88.3,-89.5
C=C(O)OCNC(O)C(=N)Cl,CC(=O)OCNC(=O)C(N)Cl,-198.5,-206.8
CC(=O)OCN=C(O)C(N)Cl,CC(=O)OCNC(=O)C(N)Cl,-65.6,-66.0